Calculated geometry (isolated molecules, Å, at the energy minimum)

23
C9H11F3
F -0.4513 -1.2700 3.3447
H 2.4988 -0.1871 -4.2054
C -0.8025 0.7119 1.3001
H -1.8445 2.2404 0.1965
C 0.0735 -0.1778 -1.3731
F 1.4496 -0.4762 2.7150
H 1.6010 -0.0657 0.1350
H 1.1236 -1.7097 -0.2693
H -1.5153 0.6965 2.1236
H 0.3363 1.9080 -0.9456
C -0.2377 -0.6877 1.0686
H -2.3276 0.6049 -0.2106
C -1.4645 1.2325 0.0297
H -1.0613 -1.3750 0.8536
H -0.7584 -0.8455 -1.6210
H -0.9846 1.5742 -2.0541
C 1.0124 -0.1933 -2.4936
C 1.8051 -0.1869 -3.4021
F 0.8719 -2.4715 2.1452
H 0.0137 1.3793 1.5869
C -0.4949 1.2269 -1.1446
C 0.4111 -1.2255 2.3198
C 0.7455 -0.7029 -0.0994
SMILES: C#C[C@@H]1CCC[C@H](C(F)(F)F)C1

48
C16H24N4O2S2
C 1.8443 -1.4007 0.8026
C 0.1362 -2.0696 -1.5337
C 1.4818 -1.6000 -3.4034
C 0.0740 3.5879 -1.5702
C -2.5322 1.7570 1.3948
H 2.8434 -1.5053 0.3726
C -1.8738 0.6891 2.2692
S -4.4876 0.0859 2.1336
C 1.1739 2.2671 -0.1964
H 0.3088 -4.0733 -0.8000
H 1.1754 3.3557 1.7085
C 1.1198 -0.2690 0.0632
H 0.1405 0.0733 -1.8153
H -0.9847 -0.0347 0.0456
O 3.1579 0.9542 -0.5836
C 0.8681 -3.1404 -0.7319
O 0.4732 0.5944 2.7459
C -3.9837 1.8158 1.8456
H 1.2449 -0.9574 -4.2503
H -2.5797 -1.1083 1.2609
H -4.6374 2.2536 1.0954
H -4.0813 2.3788 2.7719
H -2.0377 2.7237 1.4927
S 0.0283 4.5210 -0.1281
H -0.9212 -2.0611 -1.2608
H 1.6380 -3.4936 1.2508
H 1.9751 -1.0976 1.8401
H -0.5321 -1.9210 -3.4468
N -0.1967 -0.0403 0.6698
C 1.0864 -2.7202 0.7159
H 2.6802 -1.3189 -1.7883
H 1.8354 -3.3319 -1.2055
H 0.1224 -2.6169 1.2209
C 0.7982 -0.6858 -1.3803
H -0.3814 3.9484 -2.4794
C 0.9042 3.2872 0.6684
H -2.6491 -1.2055 3.0243
C -0.4171 0.4127 1.9298
H -2.4896 1.4665 0.3418
C -2.7747 -0.5427 2.1715
H -1.8651 1.0397 3.3014
N 1.9613 -0.7923 -2.2704
H 2.2569 1.1356 1.2016
N 0.6929 2.4472 -1.4748
H 2.9085 0.7692 -1.5017
H 2.2683 -2.2907 -3.7030
N 0.2649 -2.3240 -2.9737
C 1.9618 1.0373 0.1590
SMILES: O=C(N[C@@]1([C@@H](O)c2cscn2)CCC[C@@H]2NCN[C@@H]21)[C@H]1CCSC1